**Electron affinities of radicals, calculated (isolated molecules, 298.15 K, from a machine-learned potential, ±2 kJ/mol)**

radical: anion | electron affinity (kJ/mol)
[NH]N=CC1CO1: [NH-]N=CC1CO1 | 159
O=C[CH]NS(=O)(=O)c1cccc(Cl)c1: O=C[CH-]NS(=O)(=O)c1cccc(Cl)c1 | 237
O=CC[N]S(=O)(=O)c1cccc(Cl)c1: O=CC[N-]S(=O)(=O)c1cccc(Cl)c1 | 361